Distorted molecules: calculated positions (Å), displacements from the relaxed shape (Å), forces (eV/Å, ±0.009) and work on the way back, half of force times distance (eV); atoms in the order of the SMILES, hydrogens last

## CC(C)(C)/C=C/C=N/C1CC1

atom  x (Å)   y (Å)   z (Å)   dx (Å)  dy (Å)  dz (Å)  Fx (eV/Å)  Fy (eV/Å)  Fz (eV/Å)  work (eV)
C1    0.860   -2.839  -0.797  -0.024  -0.072  -0.061  1.944      4.931      4.713      0.345
C2    1.245   -1.591  -1.543  -0.045  -0.062  -0.016  1.502      1.396      -0.927     0.070
C3    0.802   -1.777  -3.002  -0.003  -0.112  -0.028  -1.697     3.829      -0.815     0.200
C4    2.788   -1.435  -1.454  -0.029  -0.035  0.070   -1.989     -4.245     1.044      -0.140
C5    0.757   -0.231  -0.950  0.044   0.036   0.000   -1.187     -9.731     1.384      0.201
C6    -0.047  -0.378  0.077   0.035   -0.222  -0.045  2.387      12.989     -5.484     1.277
C7    -0.537  1.072   0.455   0.030   -0.061  -0.133  -0.891     0.768      4.080      0.308
N8    -1.228  1.273   1.608   0.097   0.045   -0.003  1.000      -2.198     -3.832     -0.005
C9    -1.633  2.541   2.063   0.107   0.010   0.071   1.719      0.865      -6.876     0.148
C10   -1.904  2.591   3.395   0.019   -0.175  -0.072  0.261      13.634     -2.226     1.110
C11   -3.055  2.758   2.605   0.067   0.112   0.030   -5.307     -3.451     -3.088     0.417
H12   -0.101  -3.013  -0.642  0.097   -0.115  0.089   -4.927     0.153      0.126      0.242
H13   1.158   -2.722  0.328   -0.069  -0.016  0.031   0.348      -0.691     -1.978     0.037
H14   1.105   -3.678  -1.237  -0.225  -0.024  -0.050  2.508      -4.099     -2.080     0.181
H15   1.277   -0.794  -3.639  0.195   -0.006  -0.078  -1.752     -2.545     1.472      0.221
H16   -0.581  -1.717  -2.994  -0.302  0.054   0.016   4.475      -0.494     -0.511     0.693
H17   1.319   -2.635  -3.435  0.066   -0.093  0.007   -0.825     -0.245     -0.090     0.016
H18   3.155   -0.657  -1.911  0.020   -0.137  0.173   1.426      4.692      -2.524     0.525
H19   3.339   -2.239  -1.911  0.067   0.038   0.074   0.007      -0.900     -0.077     0.020
H20   3.084   -1.376  -0.444  -0.112  -0.065  0.061   0.264      -0.047     1.265      -0.025
H21   0.915   0.627   -1.359  -0.075  -0.017  0.118   1.230      4.960      -2.625     0.243
H22   -0.436  -0.903  0.694   -0.038  0.115   0.001   -4.102     -7.932     6.795      0.375
H23   -0.105  2.006   -0.037  0.144   -0.012  -0.061  -0.584     -1.258     0.031      0.035
H24   -1.191  3.405   1.399   0.187   0.043   0.006   -0.700     -1.214     1.830      0.086
H25   -1.562  3.559   3.791   0.102   -0.181  -0.062  -0.068     -0.392     0.371      -0.021
H26   -1.828  1.967   3.992   -0.133  0.038   -0.115  1.468      -10.760    9.196      0.831
H27   -3.761  3.649   2.395   -0.076  0.110   0.046   1.881      -1.399     0.527      0.136
H28   -3.677  1.651   2.488   0.013   -0.080  -0.136  1.607      3.383      0.297      0.145

Sum of the work: 7.673 eV. Energy above the relaxed shape: 7.876 eV

## CN(C)[C@@H]1CCC=C1[S@](C)=O

atom  x (Å)   y (Å)   z (Å)   dx (Å)  dy (Å)  dz (Å)  Fx (eV/Å)  Fy (eV/Å)  Fz (eV/Å)  work (eV)
C1    -0.566  0.889   1.910   0.058   -0.046  0.018   -2.534     0.855      -3.888     0.128
N2    0.418   1.059   0.854   0.048   0.014   0.016   -0.891     -1.511     -1.216     0.042
C3    0.729   2.478   0.622   0.046   0.041   0.046   -3.497     -3.068     -6.940     0.303
C4    -0.041  0.343   -0.406  -0.065  0.007   -0.018  2.748      -1.346     2.106      0.113
C5    -1.269  0.637   -1.121  0.036   -0.060  -0.021  -3.576     4.880      -1.308     0.197
C6    -1.867  -0.643  -1.686  -0.062  -0.025  0.041   2.087      0.098      -3.200     0.132
C7    -1.036  -1.675  -0.965  0.072   0.003   -0.048  -8.061     -4.970     -4.508     0.189
C8    -0.209  -1.201  -0.209  -0.086  -0.048  -0.018  7.110      4.291      5.508      0.458
S9    0.852   -2.161  0.911   -0.039  -0.036  0.026   -0.091     1.250      -0.213     0.023
C10   2.441   -1.627  0.202   -0.018  0.024   0.059   -0.375     -4.125     -1.752     0.098
O11   0.650   -3.554  0.519   0.006   -0.008  -0.025  -0.020     -1.082     -0.144     -0.006
H12   -0.157  1.264   2.729   0.040   -0.060  -0.086  1.590      1.463      3.896      0.180
H13   -1.486  1.545   1.668   0.057   0.046   -0.014  0.852      -1.013     0.503      0.003
H14   -0.871  -0.130  2.057   0.018   -0.022  0.005   -0.001     -0.414     -0.084     -0.004
H15   1.476   2.526   -0.204  0.021   0.025   -0.013  -0.268     0.118      0.818      0.007
H16   1.044   2.809   1.467   -0.019  -0.091  -0.018  1.948      2.805      5.110      0.192
H17   -0.228  2.970   0.186   -0.039  -0.046  -0.053  1.414      -0.087     1.053      0.053
H18   0.836   0.450   -1.010  -0.026  -0.062  0.063   0.491      0.102      -0.853     0.036
H19   -1.168  1.562   -1.954  0.014   0.067   -0.125  -0.196     -2.552     2.101      0.218
H20   -2.028  1.053   -0.379  -0.004  0.018   -0.025  0.846      -0.316     -0.719     -0.004
H21   -1.524  -0.650  -2.801  -0.012  0.048   -0.025  -0.697     -0.310     1.551      0.023
H22   -2.953  -0.767  -1.746  -0.062  -0.054  -0.050  0.304      0.071      0.602      0.026
H23   -1.404  -2.730  -0.988  -0.073  0.005   -0.036  0.925      0.825      -0.050     0.031
H24   2.577   -0.631  0.293   -0.013  -0.052  0.016   0.383      3.186      0.398      0.082
H25   2.402   -1.959  -0.879  -0.045  -0.025  0.029   0.006      0.529      1.050      -0.008
H26   3.254   -2.218  0.653   0.020   -0.021  -0.023  -0.497     0.322      0.179      0.010

Sum of the work: 2.521 eV. Energy above the relaxed shape: 2.470 eV

## C[S@@](=O)C(=C=O)CC(=O)O

atom  x (Å)   y (Å)   z (Å)   dx (Å)  dy (Å)  dz (Å)  Fx (eV/Å)  Fy (eV/Å)  Fz (eV/Å)  work (eV)
C1    1.228   0.483   -1.641  0.000   0.000   0.000   -0.004     0.024      -0.029     0.000
S2    0.979   1.747   -0.392  0.000   0.000   0.000   0.009      0.028      -0.062     0.000
O3    -0.161  2.555   -0.881  0.000   0.000   0.000   -0.006     0.004      -0.024     0.000
C4    0.337   0.698   0.894   0.000   0.000   0.000   -0.302     -0.028     -0.152     0.000
C5    1.027   0.719   2.017   0.000   0.000   0.000   -0.080     0.011      -0.011     0.000
O6    1.654   0.751   2.989   0.000   0.000   0.000   0.013      -0.010     -0.007     0.000
C7    -0.981  0.010   0.721   0.000   0.000   0.000   -1.708     1.764      -2.394     0.000
C8    -0.869  -1.429  0.277   0.000   0.000   0.000   -0.207     0.249      -0.218     0.000
O9    0.148   -2.031  0.062   0.000   0.000   0.000   0.047      0.011      0.021      0.000
O10   -2.091  -1.978  0.148   0.000   0.000   0.000   0.002      -0.050     0.016      0.000
H11   1.919   -0.269  -1.268  0.000   0.000   0.000   0.005      -0.012     0.010      0.000
H12   1.633   0.996   -2.510  0.000   0.000   0.000   -0.002     0.002      0.004      0.000
H13   0.267   0.039   -1.890  0.000   0.000   0.000   0.005      0.006      0.018      0.000
H14   -1.578  0.035   1.632   0.000   0.000   0.000   -0.167     0.158      -0.176     0.000
H15   -1.729  0.731   -0.250  -0.173  0.167   -0.224  2.395      -2.155     2.989      0.722
H16   -1.955  -2.892  -0.132  0.000   0.000   0.000   0.000      -0.003     0.018      0.000

Sum of the work: 0.722 eV. Energy above the relaxed shape: 0.976 eV